## Tautomers, calculated (gas phase, 298.15 K, ±0.02 eV)

{"tautomer_a": "CC1CCCC(=[N+]([O-])O)N1", "tautomer_b": "CC1CCCC([N+](=O)[O-])N1", "delta_h_a_to_b_ev": -0.426, "delta_g_a_to_b_ev": -0.402, "b_at_equilibrium": ">99"}
{"tautomer_a": "CCC1CCCC(=C(O)O)N1", "tautomer_b": "CCC1CCCC(C(=O)O)N1", "delta_h_a_to_b_ev": -0.894, "delta_g_a_to_b_ev": -0.870, "b_at_equilibrium": ">99"}
{"tautomer_a": "CCC1CCCC(=C(N)O)N1", "tautomer_b": "CCC1CCCC(C(N)=O)N1", "delta_h_a_to_b_ev": -1.063, "delta_g_a_to_b_ev": -1.052, "b_at_equilibrium": ">99"}
{"tautomer_a": "CCC1CCCC(C(=N)O)N1", "tautomer_b": "CCC1CCCC(C(N)=O)N1", "delta_h_a_to_b_ev": -0.524, "delta_g_a_to_b_ev": -0.535, "b_at_equilibrium": ">99"}
{"tautomer_a": "CCC1CCCC(=[N+]([O-])O)N1", "tautomer_b": "CCC1CCCC([N+](=O)[O-])N1", "delta_h_a_to_b_ev": -0.315, "delta_g_a_to_b_ev": -0.297, "b_at_equilibrium": ">99"}
{"tautomer_a": "CN(C)C1CCCC(=C(O)O)N1", "tautomer_b": "CN(C)C1CCCC(C(=O)O)N1", "delta_h_a_to_b_ev": -0.922, "delta_g_a_to_b_ev": -0.896, "b_at_equilibrium": ">99"}
{"tautomer_a": "CN(C)C1CCCC(=CO)N1", "tautomer_b": "CN(C)C1CCCC(C=O)N1", "delta_h_a_to_b_ev": -0.189, "delta_g_a_to_b_ev": -0.197, "b_at_equilibrium": ">99"}
{"tautomer_a": "COC(O)=C1CCCC(Br)N1", "tautomer_b": "COC(=O)C1CCCC(Br)N1", "delta_h_a_to_b_ev": -1.111, "delta_g_a_to_b_ev": -1.093, "b_at_equilibrium": ">99"}
{"tautomer_a": "COC(=O)C1CCCC(=C(O)OC)N1", "tautomer_b": "COC(=O)C1CCCC(C(=O)OC)N1", "delta_h_a_to_b_ev": -1.007, "delta_g_a_to_b_ev": -1.021, "b_at_equilibrium": ">99"}
{"tautomer_a": "COC(O)=C1CCCC(=C(O)OC)N1", "tautomer_b": "COC(=O)C1CCCC(C(=O)OC)N1", "delta_h_a_to_b_ev": -2.216, "delta_g_a_to_b_ev": -2.157, "b_at_equilibrium": ">99"}